**Computed bond lengths and angles (isolated molecules, atoms numbered as in the SMILES, hydrogens last)**

O=C(Cc1ccc([N+](=O)[O-])cc1)SCO

bond	length (Å)
O1=C2	1.213
C2-C3	1.517
C3-C4	1.508
C4:C5	1.396
C5:C6	1.387
C6:C7	1.387
C7-N8	1.468
N8=O9	1.222
N8-O10	1.222
C7:C11	1.385
C11:C12	1.388
C2-S13	1.760
S13-C14	1.829
C14-O15	1.388
C12:C4	1.394
C3-H16	1.089
C3-H17	1.089
C5-H18	1.081
C6-H19	1.078
C11-H20	1.078
C12-H21	1.081
C14-H22	1.086
C14-H23	1.090
O15-H24	0.963

angle	value (degrees)
O1-C2-C3	122.5
O1-C2-S13	123.1
C3-C2-S13	114.3
C2-C3-C4	109.4
C3-C4-C5	120.1
C3-C4-C12	120.4
C5-C4-C12	119.5
C4-C5-C6	120.6
C5-C6-C7	118.5
C6-C7-N8	118.8
C6-C7-C11	122.4
N8-C7-C11	118.8
C7-N8-O9	117.6
C7-N8-O10	117.6

CC(C)(CC(=O)O)c1nn[nH]n1

bond	length (Å)
C1-C2	1.526
C2-C3	1.534
C2-C4	1.531
C4-C5	1.504
C5=O6	1.203
C5-O7	1.349
C2-C8	1.499
C8:N9	1.356
N9:N10	1.308
N10:N11	1.316
N11:N12	1.324
N12:C8	1.325
C1-H13	1.087
C1-H14	1.088
C1-H15	1.091
C3-H16	1.090
C3-H17	1.089
C3-H18	1.089
C4-H19	1.091
C4-H20	1.091
O7-H21	0.965
N11-H22	1.005

angle	value (degrees)
C1-C2-C3	109.6
C1-C2-C4	111.4
C1-C2-C8	110.7
C3-C2-C4	107.8
C3-C2-C8	108.0
C4-C2-C8	109.3
C2-C4-C5	115.1
C4-C5-O6	126.7
C4-C5-O7	110.9
O6-C5-O7	122.4
C2-C8-N9	122.9
C2-C8-N12	125.0
N9-C8-N12	112.1
C8-N9-N10	106.6

CCOc1cccc(OC)c1

bond	length (Å)
C1-C2	1.508
C2-O3	1.420
O3-C4	1.358
C4:C5	1.400
C5:C6	1.379
C6:C7	1.399
C7:C8	1.387
C8-O9	1.361
O9-C10	1.414
C8:C11	1.400
C11:C4	1.386
C1-H12	1.089
C1-H13	1.088
C1-H14	1.088
C2-H15	1.093
C2-H16	1.093
C5-H17	1.080
C6-H18	1.081
C7-H19	1.078
C10-H20	1.085
C10-H21	1.091
C10-H22	1.091
C11-H23	1.078

angle	value (degrees)
C1-C2-O3	107.2
C2-O3-C4	117.4
O3-C4-C5	115.6
O3-C4-C11	124.0
C5-C4-C11	120.4
C4-C5-C6	119.2
C5-C6-C7	121.6
C6-C7-C8	118.4
C7-C8-O9	124.4
C7-C8-C11	121.0
O9-C8-C11	114.6
C8-O9-C10	116.8
C8-C11-C4	119.5

C[C@H](c1cccnc1)c1nncnc1OC(F)(F)F

bond	length (Å)
C1-C2	1.526
C2-C3	1.515
C3:C4	1.393
C4:C5	1.387
C5:C6	1.391
C6:N7	1.334
N7:C8	1.335
C2-C9	1.507
C9:N10	1.318
N10:N11	1.345
N11:C12	1.316
C12:N13	1.348
N13:C14	1.298
C14-O15	1.362
O15-C16	1.373
C16-F17	1.321
C16-F18	1.319
C16-F19	1.320
C8:C3	1.392
C14:C9	1.413
C1-H20	1.087
C1-H21	1.088
C1-H22	1.089
C2-H23	1.092
C4-H24	1.083
C5-H25	1.080
C6-H26	1.082
C8-H27	1.084
C12-H28	1.080

angle	value (degrees)
C1-C2-C3	111.5
C1-C2-C9	112.2
C3-C2-C9	109.2
C2-C3-C4	121.4
C2-C3-C8	120.9
C4-C3-C8	117.7
C3-C4-C5	118.8
C4-C5-C6	118.7
C5-C6-N7	123.5
C6-N7-C8	117.1
N7-C8-C3	124.3
C2-C9-N10	119.5
C2-C9-C14	121.8
N10-C9-C14	118.7

C/N=C(/CCC#N)[Si](C)(C)C

bond	length (Å)
C1-N2	1.449
N2=C3	1.279
C3-C4	1.516
C4-C5	1.526
C5-C6	1.462
C6#N7	1.156
C3-Si8	1.921
Si8-C9	1.868
Si8-C10	1.869
Si8-C11	1.869
C1-H12	1.089
C1-H13	1.092
C1-H14	1.089
C4-H15	1.093
C4-H16	1.093
C5-H17	1.088
C5-H18	1.088
C9-H19	1.090
C9-H20	1.090
C9-H21	1.092
C10-H22	1.089
C10-H23	1.091
C10-H24	1.092
C11-H25	1.089
C11-H26	1.091
C11-H27	1.092

angle	value (degrees)
C1-N2-C3	120.5
N2-C3-C4	116.1
N2-C3-Si8	128.0
C4-C3-Si8	115.9
C3-C4-C5	113.2
C4-C5-C6	111.0
C5-C6-N7	178.6
C3-Si8-C9	107.7
C3-Si8-C10	110.4
C3-Si8-C11	110.4
C9-Si8-C10	108.1
C9-Si8-C11	108.3
C10-Si8-C11	111.8

C/N=C(\CCC#N)[Si](C)(C)C

bond	length (Å)
C1-N2	1.453
N2=C3	1.282
C3-C4	1.522
C4-C5	1.536
C5-C6	1.464
C6#N7	1.156
C3-Si8	1.904
Si8-C9	1.869
Si8-C10	1.865
Si8-C11	1.861
C1-H12	1.091
C1-H13	1.088
C1-H14	1.092
C4-H15	1.090
C4-H16	1.089
C5-H17	1.090
C5-H18	1.089
C9-H19	1.092
C9-H20	1.091
C9-H21	1.091
C10-H22	1.091
C10-H23	1.091
C10-H24	1.090
C11-H25	1.091
C11-H26	1.090
C11-H27	1.090

angle	value (degrees)
C1-N2-C3	121.9
N2-C3-C4	124.6
N2-C3-Si8	112.6
C4-C3-Si8	122.8
C3-C4-C5	111.9
C4-C5-C6	111.6
C5-C6-N7	178.2
C3-Si8-C9	109.6
C3-Si8-C10	107.0
C3-Si8-C11	108.4
C9-Si8-C10	110.2
C9-Si8-C11	110.7
C10-Si8-C11	110.8